Computed heats of reaction (isolated molecules, 298.15 K, machine-learned potential, ±0.9 kcal/mol)

reaction: type; reaction enthalpy (kcal/mol); Gibbs energy of reaction (kcal/mol)
COCCc1cc(Cl)cc(-c2cccs2)c1 + Cl (hydrogen chloride) -> COCCc1cccc(-c2cccs2)c1 + ClCl (chlorine): reverse of the chlorination of the aromatic ring; 29.5; 28.7
COCCc1cccc(-c2sccc2Cl)c1 + Cl (hydrogen chloride) -> COCCc1cccc(-c2cccs2)c1 + ClCl (chlorine): reverse of the chlorination of the aromatic ring; 27.3; 26.2